**House of single atoms of H, H16, calculated**

Start (Å):
H (-1.86, -0.00, -0.03); H (-1.02, 0.01, 0.00); H (-0.06, -0.11, -0.01); H (0.72, -0.01, -0.01); H (1.60, -0.12, 0.01); H (1.86, 0.57, -0.12); H (1.78, 1.53, 0.00); H (1.80, 2.40, 0.14); H (1.27, 3.05, 0.07); H (0.75, 3.51, 0.05); H (0.11, 4.21, -0.02); H (-0.62, 3.69, -0.02); H (-1.21, 3.11, 0.03); H (-1.72, 2.58, -0.08); H (-1.73, 1.65, 0.01); H (-1.79, 0.84, 0.05)

Relaxed: 8 H2
Energy released: 14.4 eV, ±2%

Relaxed positions (Å):
H (-3.27, -1.99, -0.03); H (-2.67, -2.43, -0.04); H (0.40, -1.98, -0.06); H (1.12, -1.79, -0.08); H (3.97, -1.87, -0.16); H (4.51, -1.37, -0.29); H (3.96, 1.49, 0.36); H (3.76, 2.20, 0.35); H (1.85, 4.23, 0.10); H (1.34, 4.77, 0.08); H (-0.41, 7.15, -0.14); H (-1.11, 6.92, -0.19); H (-3.05, 4.83, -0.10); H (-3.64, 4.38, -0.17); H (-3.45, 1.55, 0.22); H (-3.42, 0.81, 0.20)

---

**Spider of single atoms of C and O, C19O20**

Start (Å):
C (1.60, 0.04, -0.06); C (0.85, 1.24, -0.05); C (-0.33, 1.46, 0.03); O (-1.32, 0.48, -0.01); O (-1.25, -0.51, -0.09); C (-0.39, -1.38, 0.04); C (0.83, -1.27, -0.00); C (2.70, 1.17, 0.64); O (3.88, 1.65, 1.28); O (4.84, 1.93, 0.06); O (5.76, 2.41, -0.99); O (1.12, 2.73, 0.68); O (1.60, 3.78, 1.10); O (1.82, 4.75, 0.07); C (2.26, 5.72, -1.04); C (-1.10, 2.74, 0.67); O (-1.63, 3.96, 1.21); O (-1.98, 4.77, 0.05); C (-2.37, 5.67, -1.05); C (-2.67, 1.06, 0.60); O (-3.89, 1.64, 1.05); C (-4.72, 1.91, 0.09); O (-5.78, 2.36, -1.07); C (-2.66, -1.19, 0.67); C (-3.87, -1.60, 1.21); C (-4.69, -2.06, 0.20); C (-5.61, -2.29, -1.00); O (-1.20, -2.76, 0.82); O (-1.63, -3.85, 1.27); O (-1.95, -4.73, 0.11); O (-2.27, -5.63, -1.01); C (1.08, -2.71, 0.82); O (1.74, -3.85, 1.16); O (2.05, -4.76, 0.18); O (2.33, -5.62, -1.10); O (2.87, -1.12, 0.62); C (3.99, -1.57, 1.06); C (4.91, -1.95, 0.17); C (5.75, -2.30, -1.07)

Relaxed: C13O5, C3O, CO2, 5 O2 and 2 CO (carbon monoxide)
Energy released: 1991 kcal/mol, ±2%

Heated to 2200 K, 1.5 ps at each temperature: C6O2, C5O, C3O, CO2, 4 CO (carbon monoxide) and 5 O2 (oxygen)